Computed conformers (gas phase, atoms numbered as in the SMILES, hydrogens last, from a machine-learned potential, ±0.1 kcal/mol)

CC(=O)CC(=O)C(=O)Cc1ccc(C#N)cc1:

conformer	shape	relative energy (kcal/mol)
1	C1-C2-C4-C5 -161°; C2-C4-C5-O6 -120°; C4-C5-C7-O8 18°; C5-C7-C9-C10 76°; C7-C9-C10-C11 -102°	0.00
2	C1-C2-C4-C5 -174°; C2-C4-C5-O6 -121°; C4-C5-C7-O8 32°; C5-C7-C9-C10 -179°; C7-C9-C10-C11 -73°	0.30
3	C1-C2-C4-C5 180°; C2-C4-C5-O6 -117°; C4-C5-C7-O8 31°; C5-C7-C9-C10 -177°; C7-C9-C10-C11 -73°	0.31
4	C1-C2-C4-C5 -163°; C2-C4-C5-O6 -115°; C4-C5-C7-O8 10°; C5-C7-C9-C10 -86°; C7-C9-C10-C11 -80°	0.31

N#C/C=C/C=C\C=C/C(F)F:

conformer	shape	relative energy (kcal/mol)
1	C3-C4-C5-C6 180°; C5-C6-C7-C8 180°; C7-C8-C9-F10 -122°	0.00
2	C3-C4-C5-C6 177°; C5-C6-C7-C8 -56°; C7-C8-C9-F10 -128°	1.77
3	C3-C4-C5-C6 -40°; C5-C6-C7-C8 170°; C7-C8-C9-F10 -127°	3.18

N#C/C=C/C=C\C=C\C(F)F:

conformer	shape	relative energy (kcal/mol)
1	C3-C4-C5-C6 180°; C5-C6-C7-C8 180°; C7-C8-C9-F10 121°	0.00
2	C3-C4-C5-C6 175°; C5-C6-C7-C8 -43°; C7-C8-C9-F10 -122°	2.95
3	C3-C4-C5-C6 41°; C5-C6-C7-C8 -174°; C7-C8-C9-F10 -121°	3.30
4	C3-C4-C5-C6 -41°; C5-C6-C7-C8 -46°; C7-C8-C9-F10 -119°	7.82

OCc1ccc2ccc(O)nc2c1:

conformer	shape	relative energy (kcal/mol)
1	H14-O1-C2-C3 -57°; O1-C2-C3-C4 -54°; C8-C9-O10-H21 -180°	0.00
2	H14-O1-C2-C3 -180°; O1-C2-C3-C4 180°; C8-C9-O10-H21 -180°	1.12
3	H14-O1-C2-C3 -172°; O1-C2-C3-C4 35°; C8-C9-O10-H21 180°	1.19
4	H14-O1-C2-C3 -57°; O1-C2-C3-C4 -55°; C8-C9-O10-H21 -1°	5.36
5	H14-O1-C2-C3 173°; O1-C2-C3-C4 -41°; C8-C9-O10-H21 1°	6.53

O=C(O)Cc1ccc(-c2cccs2)s1:

conformer	shape	relative energy (kcal/mol)
1	O1-C2-O3-H15 1°; O1-C2-C4-C5 -99°; C2-C4-C5-C6 -108°; C7-C8-C9-C10 165°	0.00
2	O1-C2-O3-H15 1°; O1-C2-C4-C5 12°; C2-C4-C5-C6 113°; C7-C8-C9-C10 -159°	0.01
3	O1-C2-O3-H15 -1°; O1-C2-C4-C5 -18°; C2-C4-C5-C6 78°; C7-C8-C9-C10 176°	0.47
4	O1-C2-O3-H15 0°; O1-C2-C4-C5 -2°; C2-C4-C5-C6 102°; C7-C8-C9-C10 -29°	0.57

C=C(c1ccccc1CN)C(F)F:

conformer	shape	relative energy (kcal/mol)
1	C1-C2-C3-C4 -96°; C7-C8-C9-N10 -109°; C8-C9-N10-H22 64°; C1-C2-C11-F12 1°	0.00
2	C1-C2-C3-C4 -104°; C7-C8-C9-N10 -86°; C8-C9-N10-H22 -60°; C1-C2-C11-F12 -122°	0.77
3	C1-C2-C3-C4 -85°; C7-C8-C9-N10 -59°; C8-C9-N10-H22 177°; C1-C2-C11-F12 -124°	1.04
4	C1-C2-C3-C4 -111°; C7-C8-C9-N10 -93°; C8-C9-N10-H22 -61°; C1-C2-C11-F12 2°	1.10
5	C1-C2-C3-C4 -91°; C7-C8-C9-N10 81°; C8-C9-N10-H22 179°; C1-C2-C11-F12 -4°	2.10